**Computed isomers of C7H12O2 (gas phase, 298.15 K, ±0.8 kJ/mol)**

isomer,enthalpy above the lowest of these (kJ/mol)
C=C[C@H]1CCC[C@@H](O)O1,2.8
C=C[C@H]1CCC[C@H](O)O1,0.0